Calculated proton affinities (gas phase, 298.15 K, ±2 kJ/mol):

NC(=O)CC(=O)c1cccc(C=O)c1:

ion formed                     atom  proton affinity (kJ/mol)
NC(=[OH+])CC(=O)c1cccc(C=O)c1  O     907.3
NC(=O)CC(=O)c1cccc(C=[OH+])c1  O     838.3

N#CCC=CC(=O)CC(F)(F)F:

ion formed                 atom  proton affinity (kJ/mol)
N#CCC=CC(=[OH+])CC(F)(F)F  O     791.6
[NH+]#CCC=CC(=O)CC(F)(F)F  N     770.5

O=C(C=C(O)[SiH3])Cc1ccc(F)cc1:

ion formed                         atom  proton affinity (kJ/mol)
OC([SiH3])=CC(=[OH+])Cc1ccc(F)cc1  O     860.8

CN(CBr)C(=O)CCC(=O)O:

ion formed                atom  proton affinity (kJ/mol)
CN(CBr)C(=[OH+])CCC(=O)O  O     910.4

N#CC1CC(F)CCS1:

ion formed          atom  proton affinity (kJ/mol)
[NH+]#CC1CC(F)CCS1  N     812.2
N#CC1CC(F)CC[SH+]1  S     778.5

CCOc1nc(O)nc(OCC=O)n1:

ion formed                  atom  proton affinity (kJ/mol)
CCOc1nc(O)nc(OCC=O)[nH+]1   N     929.6
CCOc1nc(OCC=O)nc(O)[nH+]1   N     924.4
CCOc1nc(O)[nH+]c(OCC=O)n1   N     922.6
CCOc1nc(O)nc([OH+]CC=O)n1   O     781.1
CC[OH+]c1nc(O)nc(OCC=O)n1   O     773.7
CCOc1nc([OH2+])nc(OCC=O)n1  O     733.6

OCc1ccncc1Cc1ccccc1:

ion formed                atom  proton affinity (kJ/mol)
OCc1cc[nH+]cc1Cc1ccccc1   N     969.1
[OH2+]Cc1ccncc1Cc1ccccc1  O     829.8

CC(=O)c1ccc(O)cc1Br:

ion formed                atom  proton affinity (kJ/mol)
CC(=[OH+])c1ccc(O)cc1Br   O     889.1
CC(=O)c1ccc([OH2+])cc1Br  O     713.8

C=CC(NC=CP(C)C)c1ccc(C)cc1:

ion formed                       atom  proton affinity (kJ/mol)
C=CC(NC=C[PH+](C)C)c1ccc(C)cc1   P     1013.7
C=CC([NH2+]C=CP(C)C)c1ccc(C)cc1  N     945.9